Reaction enthalpies from bond strengths (calculated, isolated molecules, 298.15 K, bond dissociation enthalpies in kcal/mol, from a machine-learned potential, ±0.5 kcal/mol)

C=NCc1cccs1 + N -> Nc1cccs1 + C=NC: ΔH 8.6 kcal/mol
  broken: C-C in C=NCc1cccs1 94.6, N-H in N 107.2
  formed: C-N in Nc1cccs1 104.7, C-H in C=NC 88.5